## Bonds broken and formed (calculated, isolated molecules, 298.15 K, bond dissociation enthalpies in kcal/mol, ±0.5 kcal/mol)

CCC1CCCC(F)N1 + N -> CN + CC1CCCC(F)N1
Broken: C-C in CCC1CCCC(F)N1 89.9, N-H in N 107.2
Formed: C-N in CN 84.2, C-H in CC1CCCC(F)N1 102.3
ΔH = 197.1 - 186.5 = 10.6 kcal/mol

COC(CF)OC + Br -> FCBr + COCOC
Broken: C-C in COC(CF)OC 88.8, Br-H in Br 87.2
Formed: C-Br in FCBr 69.8, C-H in COCOC 97.1
ΔH = 176.0 - 166.9 = 9.1 kcal/mol